Electron affinities of radicals (calculated, gas phase, 298.15 K, from a machine-learned potential, ±0.4 kcal/mol)

radical	anion	electron affinity (kcal/mol)
[NH]C=CC(=O)O	[NH-]C=CC(=O)O	60.4
NC=CC([O])=O	NC=CC(=O)[O-]	76.8
[NH]C=CC(F)(F)F	[NH-]C=CC(F)(F)F	50.8
[NH]C=CC(F)F	[NH-]C=CC(F)F	45.9
[NH]C=CCC(=O)O	[NH-]C=CCC(=O)O	45.1
NC=C[CH]C(=O)O	NC=C[CH-]C(=O)O	27.3
[NH]C=CCF	[NH-]C=CCF	39.7
[NH]C=CCN	[NH-]C=CCN	29.9
[NH]CC=CN	[NH-]CC=CN	23.6
[NH]C=CN	[NH-]C=CN	13.3